Computed bond lengths and angles (gas phase, atoms numbered as in the SMILES, hydrogens last):

**FC[C@@H]1CC[C@H]1F**

bond: length (Å)
F1-C2: 1.392
C2-C3: 1.501
C3-C4: 1.548
C4-C5: 1.548
C5-C6: 1.527
C6-F7: 1.380
C6-C3: 1.530
C2-H8: 1.090
C2-H9: 1.090
C3-H10: 1.091
C4-H11: 1.085
C4-H12: 1.087
C5-H13: 1.086
C5-H14: 1.089
C6-H15: 1.089

angle: value (degrees)
F1-C2-C3: 109.8
C2-C3-C4: 120.0
C2-C3-C6: 119.1
C4-C3-C6: 87.1
C3-C4-C5: 88.1
C4-C5-C6: 87.2
C5-C6-F7: 117.2
C5-C6-C3: 89.5
F7-C6-C3: 116.5

**COc1ccc([C@@H](O)/C=C/CC(=O)O)cc1**

bond: length (Å)
C1-O2: 1.413
O2-C3: 1.361
C3:C4: 1.389
C4:C5: 1.397
C5:C6: 1.385
C6-C7: 1.509
C7-O8: 1.423
C7-C9: 1.500
C9=C10: 1.332
C10-C11: 1.493
C11-C12: 1.507
C12=O13: 1.202
C12-O14: 1.349
C6:C15: 1.398
C15:C16: 1.382
C16:C3: 1.397
C1-H17: 1.085
C1-H18: 1.091
C1-H19: 1.091
C4-H20: 1.079
C5-H21: 1.079
C7-H22: 1.096
O8-H23: 0.960
C9-H24: 1.086
C10-H25: 1.084
C11-H26: 1.093
C11-H27: 1.090
O14-H28: 0.965
C15-H29: 1.083
C16-H30: 1.080

angle: value (degrees)
C1-O2-C3: 116.8
O2-C3-C4: 124.6
O2-C3-C16: 115.7
C4-C3-C16: 119.7
C3-C4-C5: 119.7
C4-C5-C6: 121.0
C5-C6-C7: 122.1
C5-C6-C15: 118.7
C7-C6-C15: 119.2
C6-C7-O8: 108.4
C6-C7-C9: 111.1
O8-C7-C9: 110.3
C7-C9-C10: 123.4
C9-C10-C11: 123.8

**CC(C)(C)c1cccc(S(N)(=O)=O)c1**

bond: length (Å)
C1-C2: 1.526
C2-C3: 1.533
C2-C4: 1.533
C2-C5: 1.524
C5:C6: 1.395
C6:C7: 1.394
C7:C8: 1.386
C8:C9: 1.392
C9-S10: 1.766
S10-N11: 1.639
S10=O12: 1.424
S10=O13: 1.425
C9:C14: 1.387
C14:C5: 1.399
C1-H15: 1.090
C1-H16: 1.090
C1-H17: 1.090
C3-H18: 1.091
C3-H19: 1.090
C3-H20: 1.089
C4-H21: 1.091
C4-H22: 1.090
C4-H23: 1.089
C6-H24: 1.080
C7-H25: 1.081
C8-H26: 1.080
N11-H27: 1.010
N11-H28: 1.009
C14-H29: 1.081

angle: value (degrees)
C1-C2-C3: 108.5
C1-C2-C4: 108.4
C1-C2-C5: 112.1
C3-C2-C4: 109.3
C3-C2-C5: 109.2
C4-C2-C5: 109.2
C2-C5-C6: 123.1
C2-C5-C14: 119.3
C6-C5-C14: 117.6
C5-C6-C7: 121.5
C6-C7-C8: 120.6
C7-C8-C9: 118.2
C8-C9-S10: 119.4
C8-C9-C14: 121.5

**CC(=O)COCC1CC1**

bond: length (Å)
C1-C2: 1.500
C2=O3: 1.210
C2-C4: 1.518
C4-O5: 1.404
O5-C6: 1.416
C6-C7: 1.492
C7-C8: 1.502
C8-C9: 1.503
C9-C7: 1.499
C1-H10: 1.089
C1-H11: 1.085
C1-H12: 1.089
C4-H13: 1.097
C4-H14: 1.096
C6-H15: 1.098
C6-H16: 1.097
C7-H17: 1.081
C8-H18: 1.080
C8-H19: 1.079
C9-H20: 1.079
C9-H21: 1.080

angle: value (degrees)
C1-C2-O3: 123.2
C1-C2-C4: 118.1
O3-C2-C4: 118.7
C2-C4-O5: 110.9
C4-O5-C6: 111.7
O5-C6-C7: 109.2
C6-C7-C8: 118.3
C6-C7-C9: 118.8
C8-C7-C9: 60.1
C7-C8-C9: 59.9
C8-C9-C7: 60.0

**N#C[C@@H](CC(=O)O)c1ccc(C(F)(F)F)cc1**

bond: length (Å)
N1#C2: 1.156
C2-C3: 1.467
C3-C4: 1.536
C4-C5: 1.505
C5=O6: 1.203
C5-O7: 1.342
C3-C8: 1.517
C8:C9: 1.393
C9:C10: 1.388
C10:C11: 1.390
C11-C12: 1.500
C12-F13: 1.337
C12-F14: 1.341
C12-F15: 1.336
C11:C16: 1.390
C16:C17: 1.389
C17:C8: 1.393
C3-H18: 1.090
C4-H19: 1.092
C4-H20: 1.088
O7-H21: 0.966
C9-H22: 1.082
C10-H23: 1.080
C16-H24: 1.080
C17-H25: 1.080

angle: value (degrees)
N1-C2-C3: 178.3
C2-C3-C4: 109.0
C2-C3-C8: 111.1
C4-C3-C8: 111.8
C3-C4-C5: 111.2
C4-C5-O6: 125.2
C4-C5-O7: 111.5
O6-C5-O7: 123.3
C3-C8-C9: 120.5
C3-C8-C17: 119.9
C9-C8-C17: 119.6
C8-C9-C10: 120.4
C9-C10-C11: 119.6
C10-C11-C12: 120.2

**C=C[C@@H](N)N/C=C\C1CCC1**

bond: length (Å)
C1=C2: 1.331
C2-C3: 1.502
C3-N4: 1.451
C3-N5: 1.462
N5-C6: 1.393
C6=C7: 1.341
C7-C8: 1.486
C8-C9: 1.549
C9-C10: 1.543
C10-C11: 1.543
C11-C8: 1.554
C1-H12: 1.080
C1-H13: 1.080
C2-H14: 1.083
C3-H15: 1.094
N4-H16: 1.013
N4-H17: 1.012
N5-H18: 1.011
C6-H19: 1.084
C7-H20: 1.084
C8-H21: 1.093
C9-H22: 1.088
C9-H23: 1.090
C10-H24: 1.087
C10-H25: 1.089
C11-H26: 1.090
C11-H27: 1.088

angle: value (degrees)
C1-C2-C3: 124.9
C2-C3-N4: 111.1
C2-C3-N5: 107.9
N4-C3-N5: 116.4
C3-N5-C6: 116.3
N5-C6-C7: 127.2
C6-C7-C8: 126.3
C7-C8-C9: 118.7
C7-C8-C11: 119.4
C9-C8-C11: 87.3
C8-C9-C10: 88.6
C9-C10-C11: 88.0
C10-C11-C8: 88.4